**Computed deprotonation enthalpies (gas phase, 298.15 K, ±0.5 kcal/mol)**

N#Cc1c[nH]c2cc(F)ccc12:

{"ion_formed": "N#Cc1c[n-]c2cc(F)ccc12", "atom": "N", "deprotonation_enthalpy_kcal_per_mol": 328.6}

CC(=O)OCNC(=O)c1cccc(C(=O)O)c1:

{"ion_formed": "CC(=O)OCNC(=O)c1cccc(C(=O)[O-])c1", "atom": "O", "deprotonation_enthalpy_kcal_per_mol": 333.9}
{"ion_formed": "CC(=O)OC[N-]C(=O)c1cccc(C(=O)O)c1", "atom": "N", "deprotonation_enthalpy_kcal_per_mol": 343.6}
{"ion_formed": "[CH2-]C(=O)OCNC(=O)c1cccc(C(=O)O)c1", "atom": "C", "deprotonation_enthalpy_kcal_per_mol": 357.9}

CC(=O)COC(=O)C(O)C(C)C:

{"ion_formed": "CC(=O)[CH-]OC(=O)C(O)C(C)C", "atom": "C", "deprotonation_enthalpy_kcal_per_mol": 354.4}
{"ion_formed": "[CH2-]C(=O)COC(=O)C(O)C(C)C", "atom": "C", "deprotonation_enthalpy_kcal_per_mol": 356.1}
{"ion_formed": "CC(=O)COC(=O)C([O-])C(C)C", "atom": "O", "deprotonation_enthalpy_kcal_per_mol": 359.5}
{"ion_formed": "CC(=O)COC(=O)[C-](O)C(C)C", "atom": "C", "deprotonation_enthalpy_kcal_per_mol": 361.3}

CSCCC(C)CN:

{"ion_formed": "CSCCC(C)C[NH-]", "atom": "N", "deprotonation_enthalpy_kcal_per_mol": 389.0}

OCc1cnc[nH]1:

{"ion_formed": "OCc1cnc[n-]1", "atom": "N", "deprotonation_enthalpy_kcal_per_mol": 342.8}
{"ion_formed": "[O-]Cc1cnc[nH]1", "atom": "O", "deprotonation_enthalpy_kcal_per_mol": 360.6}

NC(=O)C(=O)c1ccncc1:

{"ion_formed": "[NH-]C(=O)C(=O)c1ccncc1", "atom": "N", "deprotonation_enthalpy_kcal_per_mol": 345.8}

CSCC(=O)C[N+](=O)[O-]:

{"ion_formed": "CSCC(=O)[CH-][N+](=O)[O-]", "atom": "C", "deprotonation_enthalpy_kcal_per_mol": 328.6}
{"ion_formed": "CS[CH-]C(=O)C[N+](=O)[O-]", "atom": "C", "deprotonation_enthalpy_kcal_per_mol": 341.0}

C#CCN(C)C(=O)CC1CC1:

{"ion_formed": "[C-]#CCN(C)C(=O)CC1CC1", "atom": "C", "deprotonation_enthalpy_kcal_per_mol": 367.5}
{"ion_formed": "C#CCN(C)C(=O)[CH-]C1CC1", "atom": "C", "deprotonation_enthalpy_kcal_per_mol": 369.1}